## Calculated bond dissociation enthalpy by substituent (isolated molecules, 298.15 K, machine-learned potential, ±0.5 kcal/mol)

substituent	molecule	product	bond dissociation enthalpy (kcal/mol)
nitro	CN(C)C(N)C(=O)NC[N+](=O)[O-]	CN(C)[C](N)C(=O)NC[N+](=O)[O-] + [H]	80.8
methylsulfonyl	CN(C)C(N)C(=O)NCS(C)(=O)=O	CN(C)[C](N)C(=O)NCS(C)(=O)=O + [H]	81.1
hydroxymethyl	CN(C)C(N)C(=O)NCCO	CN(C)[C](N)C(=O)NCCO + [H]	81.8
fluoro	CN(C)C(N)C(=O)NCF	CN(C)[C](N)C(=O)NCF + [H]	82.2
chloro	CN(C)C(N)C(=O)NCCl	CN(C)[C](N)C(=O)NCCl + [H]	82.6
formyl	CN(C)C(N)C(=O)NCC=O	CN(C)[C](N)C(=O)NCC=O + [H]	82.7
methoxy	COCNC(=O)C(N)N(C)C	COCNC(=O)[C](N)N(C)C + [H]	82.9
amino	CN(C)C(N)C(=O)NCN	CN(C)[C](N)C(=O)NCN + [H]	83.1
cyano	CN(C)C(N)C(=O)NCC#N	CN(C)[C](N)C(=O)NCC#N + [H]	83.1
trifluoromethyl	CN(C)C(N)C(=O)NCC(F)(F)F	CN(C)[C](N)C(=O)NCC(F)(F)F + [H]	83.1
vinyl	C=CCNC(=O)C(N)N(C)C	C=CCNC(=O)[C](N)N(C)C + [H]	83.4
benzyl	CN(C)C(N)C(=O)NCCc1ccccc1	CN(C)[C](N)C(=O)NCCc1ccccc1 + [H]	83.5
ethynyl	C#CCNC(=O)C(N)N(C)C	C#CCNC(=O)[C](N)N(C)C + [H]	83.5
methoxycarbonyl	COC(=O)CNC(=O)C(N)N(C)C	COC(=O)CNC(=O)[C](N)N(C)C + [H]	83.5
aminomethyl	CN(C)C(N)C(=O)NCCN	CN(C)[C](N)C(=O)NCCN + [H]	83.6
dimethylamino	CN(C)CNC(=O)C(N)N(C)C	CN(C)CNC(=O)[C](N)N(C)C + [H]	83.7
H	CNC(=O)C(N)N(C)C	CNC(=O)[C](N)N(C)C + [H]	83.7
cyclopropyl	CN(C)C(N)C(=O)NCC1CC1	CN(C)[C](N)C(=O)NCC1CC1 + [H]	83.9
isopropyl	CC(C)CNC(=O)C(N)N(C)C	CC(C)CNC(=O)[C](N)N(C)C + [H]	83.9
ethyl	CCCNC(=O)C(N)N(C)C	CCCNC(=O)[C](N)N(C)C + [H]	84.2

substituent	molecule	product	bond dissociation enthalpy (kcal/mol)
fluoro	N#Cc1ccc(C(F)c2ccccc2)cc1	N#Cc1ccc(C(F)c2cc[c]cc2)cc1 + [H]	113.0
H	N#Cc1ccc(Cc2ccccc2)cc1	N#Cc1ccc(Cc2cc[c]cc2)cc1 + [H]	113.1
propynyl	CC#CC(c1ccccc1)c1ccc(C#N)cc1	CC#CC(c1cc[c]cc1)c1ccc(C#N)cc1 + [H]	113.1
chloro	N#Cc1ccc(C(Cl)c2ccccc2)cc1	N#Cc1ccc(C(Cl)c2cc[c]cc2)cc1 + [H]	113.1
difluoromethyl	N#Cc1ccc(C(c2ccccc2)C(F)F)cc1	N#Cc1ccc(C(c2cc[c]cc2)C(F)F)cc1 + [H]	113.2
cyanomethyl	N#CCC(c1ccccc1)c1ccc(C#N)cc1	N#CCC(c1cc[c]cc1)c1ccc(C#N)cc1 + [H]	113.3
cyano	N#Cc1ccc(C(C#N)c2ccccc2)cc1	N#Cc1ccc(C(C#N)c2cc[c]cc2)cc1 + [H]	113.3

substituent	molecule	product	bond dissociation enthalpy (kcal/mol)
4-aminophenyl	C#Cc1ccc(-c2ccc(N)cc2)o1	C#Cc1c[c]c(-c2ccc(N)cc2)o1 + [H]	119.7
4-fluorophenyl	C#Cc1ccc(-c2ccc(F)cc2)o1	C#Cc1c[c]c(-c2ccc(F)cc2)o1 + [H]	119.8
ethyl	C#Cc1ccc(CC)o1	C#Cc1c[c]c(CC)o1 + [H]	120.0
aminomethyl	C#Cc1ccc(CN)o1	C#Cc1c[c]c(CN)o1 + [H]	120.0
dihydroxyboryl	C#Cc1ccc(B(O)O)o1	C#Cc1c[c]c(B(O)O)o1 + [H]	120.1
H	2-ethynylfuran, C#Cc1ccco1	C#Cc1c[c]co1 + [H]	120.1
methoxy	C#Cc1ccc(OC)o1	C#Cc1c[c]c(OC)o1 + [H]	121.0
carboxy	C#Cc1ccc(C(=O)O)o1	C#Cc1c[c]c(C(=O)O)o1 + [H]	121.1
formyl	C#Cc1ccc(C=O)o1	C#Cc1c[c]c(C=O)o1 + [H]	121.2
acetyl	C#Cc1ccc(C(C)=O)o1	C#Cc1c[c]c(C(C)=O)o1 + [H]	121.3
bromo	C#Cc1ccc(Br)o1	C#Cc1c[c]c(Br)o1 + [H]	121.3
peroxycarboxy	C#Cc1ccc(C(=O)OO)o1	C#Cc1c[c]c(C(=O)OO)o1 + [H]	121.4
hydroxy	C#Cc1ccc(O)o1	C#Cc1c[c]c(O)o1 + [H]	121.9